## Conformers, computed (isolated molecules, atoms numbered as in the SMILES, hydrogens last, ±0.004 eV)

### C=C[C@H](O/C=C\c1ccc(Cl)cc1)[C@H]1CO1

conformer: shape | ΔE (eV)
- 1: C1-C2-C3-O4 -4°; C2-C3-O4-C5 155°; C3-O4-C5-C6 172°; C5-C6-C7-C8 -1°; C2-C3-C14-C15 102° | 0.000
- 2: C1-C2-C3-O4 -120°; C2-C3-O4-C5 72°; C3-O4-C5-C6 -168°; C5-C6-C7-C8 1°; C2-C3-C14-C15 -33° | 0.013
- 3: C1-C2-C3-O4 -5°; C2-C3-O4-C5 160°; C3-O4-C5-C6 169°; C5-C6-C7-C8 178°; C2-C3-C14-C15 -140° | 0.016
- 4: C1-C2-C3-O4 -127°; C2-C3-O4-C5 67°; C3-O4-C5-C6 172°; C5-C6-C7-C8 -18°; C2-C3-C14-C15 97° | 0.024
- 5: C1-C2-C3-O4 6°; C2-C3-O4-C5 78°; C3-O4-C5-C6 -172°; C5-C6-C7-C8 163°; C2-C3-C14-C15 103° | 0.037

### C=C[C@H](O/C=C\c1ccc(Cl)cc1)[C@@H]1CO1

- 1: C1-C2-C3-O4 -2°; C2-C3-O4-C5 166°; C3-O4-C5-C6 173°; C5-C6-C7-C8 176°; C2-C3-C14-C15 -87° | 0.000
- 2: C1-C2-C3-O4 5°; C2-C3-O4-C5 80°; C3-O4-C5-C6 -162°; C5-C6-C7-C8 -5°; C2-C3-C14-C15 34° | 0.008
- 3: C1-C2-C3-O4 -127°; C2-C3-O4-C5 170°; C3-O4-C5-C6 173°; C5-C6-C7-C8 -176°; C2-C3-C14-C15 -89° | 0.020
- 4: C1-C2-C3-O4 -125°; C2-C3-O4-C5 68°; C3-O4-C5-C6 175°; C5-C6-C7-C8 177°; C2-C3-C14-C15 -89° | 0.032
- 5: C1-C2-C3-O4 -122°; C2-C3-O4-C5 73°; C3-O4-C5-C6 -171°; C5-C6-C7-C8 -6°; C2-C3-C14-C15 -89° | 0.033

### O=S(=O)(c1ccc(Br)cc1)[C@H]1NCC[C@H]2CCC[C@H]21

- 1: O1-S2-C4-C5 158°; O1-S2-C11-N12 -177°; S2 on C11 equatorial; C16 on C15 equatorial; C18 on C19 axial | 0.000
- 2: O1-S2-C4-C5 6°; O1-S2-C11-N12 178°; S2 on C11 equatorial; C16 on C15 equatorial; C18 on C19 axial | 0.027
- 3: O1-S2-C4-C5 30°; O1-S2-C11-N12 59°; S2 on C11 equatorial; C16 on C15 equatorial; C18 on C19 axial | 0.091
- 4: O1-S2-C4-C5 -161°; O1-S2-C11-N12 -53°; S2 on C11 equatorial; C16 on C15 equatorial; C18 on C19 axial | 0.102
- 5: O1-S2-C4-C5 -164°; O1-S2-C11-N12 -157°; S2 on C11 equatorial; C16 on C15 equatorial; C18 on C19 axial | 0.133

### O=S(=O)(c1ccc(Br)cc1)[C@H]1NCC[C@H]2CCC[C@@H]21

- 1: O1-S2-C4-C5 -159°; O1-S2-C11-N12 -51°; S2 on C11 equatorial; C16 on C15 equatorial; C18 on C19 equatorial | 0.000
- 2: O1-S2-C4-C5 -157°; O1-S2-C11-N12 -172°; S2 on C11 equatorial; C16 on C15 equatorial; C18 on C19 equatorial | 0.126
- 3: O1-S2-C4-C5 -16°; O1-S2-C11-N12 -78° | 0.152
- 4: O1-S2-C4-C5 26°; O1-S2-C11-N12 -56° | 0.161
- 5: O1-S2-C4-C5 26°; O1-S2-C11-N12 175° | 0.164

### CNc1cccc(C(=O)OCBr)c1

- 1: C1-N2-C3-C4 -166°; C6-C7-C8-O9 -3°; C7-C8-O10-C11 178°; C8-O10-C11-Br12 -86° | 0.000
- 2: C1-N2-C3-C4 -165°; C6-C7-C8-O9 180°; C7-C8-O10-C11 -179°; C8-O10-C11-Br12 180° | 0.068
- 3: C1-N2-C3-C4 17°; C6-C7-C8-O9 -179°; C7-C8-O10-C11 180°; C8-O10-C11-Br12 -180° | 0.075
- 4: C1-N2-C3-C4 17°; C6-C7-C8-O9 1°; C7-C8-O10-C11 180°; C8-O10-C11-Br12 -179° | 0.079

### COCCOc1cc(O)cc(P(C)C)n1

- 1: C1-O2-C3-C4 177°; O2-C3-C4-O5 -67°; C3-C4-O5-C6 -79°; C4-O5-C6-C7 178°; C7-C8-O9-H24 0° | 0.000
- 2: C1-O2-C3-C4 176°; O2-C3-C4-O5 -71°; C3-C4-O5-C6 -81°; C4-O5-C6-C7 180°; C7-C8-O9-H24 180° | 0.003
- 3: C1-O2-C3-C4 179°; O2-C3-C4-O5 178°; C3-C4-O5-C6 179°; C4-O5-C6-C7 179°; C7-C8-O9-H24 179° | 0.006
- 4: C1-O2-C3-C4 -178°; O2-C3-C4-O5 -178°; C3-C4-O5-C6 -82°; C4-O5-C6-C7 179°; C7-C8-O9-H24 0° | 0.014
- 5: C1-O2-C3-C4 177°; O2-C3-C4-O5 176°; C3-C4-O5-C6 82°; C4-O5-C6-C7 177°; C7-C8-O9-H24 0° | 0.015